## Conformers of C=CC[C@@H]1C[C@H]1/C=C/N(C)C, computed (isolated molecules, atoms numbered as in the SMILES, hydrogens last, machine-learned potential, ±0.4 kJ/mol)

| conformer | shape | ΔE (kJ/mol) |
| --- | --- | --- |
| 1 | C1-C2-C3-C4 -7°; C2-C3-C4-C5 151°; C5-C6-C7-C8 -154°; C7-C8-N9-C10 -8° | 0.0 |
| 2 | C1-C2-C3-C4 119°; C2-C3-C4-C5 154°; C5-C6-C7-C8 107°; C7-C8-N9-C10 144° | 2.9 |
| 3 | C1-C2-C3-C4 121°; C2-C3-C4-C5 153°; C5-C6-C7-C8 -32°; C7-C8-N9-C10 -144° | 3.4 |
| 4 | C1-C2-C3-C4 119°; C2-C3-C4-C5 154°; C5-C6-C7-C8 100°; C7-C8-N9-C10 -9° | 3.6 |
| 5 | C1-C2-C3-C4 4°; C2-C3-C4-C5 -83°; C5-C6-C7-C8 98°; C7-C8-N9-C10 -145° | 5.5 |